# Enthalpies of homolysis, calculated (gas phase, 298.15 K, ±0.5 kcal/mol)

## N#CCOCC1CC1

bond: radicals formed | enthalpy of homolysis (kcal/mol)
C-C: [C]#N + [CH2]OCC1CC1 | 114.4
C-H: N#CCOCC1[CH]C1 + hydrogen atom, [H] | 109.2
C-H: N#CCOC[C]1CC1 + hydrogen atom, [H] | 107.7
C-C: [CH2]OCC#N + [CH]1CC1 | 98.0
C-H: N#CCO[CH]C1CC1 + hydrogen atom, [H] | 95.8
C-H: N#C[CH]OCC1CC1 + hydrogen atom, [H] | 86.8
C-O: N#CC[O] + [CH2]C1CC1 | 86.4
C-O: [CH2]C#N + [O]CC1CC1 | 75.4

## COC(C)(C)C

C-H: [CH2]C(C)(C)OC + hydrogen atom, [H] | 102.0
C-H: [CH2]OC(C)(C)C + hydrogen atom, [H] | 95.1
C-C: CO[C](C)C + methyl radical, [CH3] | 85.4
C-O: methoxy radical, C[O] + tert-butyl radical, C[C](C)C | 85.0
C-O: methyl radical, [CH3] + CC(C)(C)[O] | 82.5

## CC(=O)NCOC(=N)CC(N)=O

N-H: CC(=O)NCOC(=N)CC([NH])=O + hydrogen atom, [H] | 114.6
N-H: CC(=O)[N]COC(=N)CC(N)=O + hydrogen atom, [H] | 110.8
C-N: CC(=O)NCOC(=N)C[C]=O + amino radical, [NH2] | 103.7
C-N: CC([NH])=O + [CH2]OC(=N)CC(N)=O | 102.3
C-O: CC(=O)NC[O] + N=[C]CC(N)=O | 100.8
C-N: acetyl radical, C[C]=O + [NH]COC(=N)CC(N)=O | 100.5
C-H: CC(=O)N[CH]OC(=N)CC(N)=O + hydrogen atom, [H] | 100.1
N-H: CC(=O)NCOC(=[N])CC(N)=O + hydrogen atom, [H] | 100.0
C-H: [CH2]C(=O)NCOC(=N)CC(N)=O + hydrogen atom, [H] | 98.3
C-H: CC(=O)NCOC(=N)[CH]C(N)=O + hydrogen atom, [H] | 96.1
C-C: CC(=O)NCO[C]=N + [CH2]C(N)=O | 93.7
C-C: methyl radical, [CH3] + N=C(CC(N)=O)OCN[C]=O | 90.3
C-C: [CH2]C(=N)OCNC(C)=O + N[C]=O | 83.4
C-O: [CH2]NC(C)=O + N=C([O])CC(N)=O | 81.4

## NCC=CC(=O)CCO

O-H: NCC=CC(=O)CC[O] + hydrogen atom, [H] | 107.7
C-H: NC[C]=CC(=O)CCO + hydrogen atom, [H] | 107.4
C-H: NCC=[C]C(=O)CCO + hydrogen atom, [H] | 106.0
N-H: [NH]CC=CC(=O)CCO + hydrogen atom, [H] | 100.2
C-C: [CH]=CCN + O=[C]CCO | 98.2
C-O: [CH2]CC(=O)C=CCN + hydroxyl radical, [OH] | 96.4
C-C: [CH2]N + [CH]=CC(=O)CCO | 94.7
C-H: NCC=CC(=O)C[CH]O + hydrogen atom, [H] | 94.7
C-H: NCC=CC(=O)[CH]CO + hydrogen atom, [H] | 93.9
C-C: NCC=C[C]=O + [CH2]CO | 86.0
C-C: [CH2]C(=O)C=CCN + [CH2]O | 83.3
C-H: N[CH]C=CC(=O)CCO + hydrogen atom, [H] | 72.1
C-N: amino radical, [NH2] + [CH2]C=CC(=O)CCO | 68.4